## Conformers (computed, isolated molecules, atoms numbered as in the SMILES, hydrogens last, machine-learned potential, ±0.4 kJ/mol)

### C#C[C@H]1C[C@H]2CN[C@H]2C[C@@H]1C(=O)OC

conformer: shape | energy above the lowest (kJ/mol)
- 1: C9-C10-C11-O12 -65°; C10-C11-O13-C14 -180° | 0.00
- 2: C9-C10-C11-O12 -112°; C10-C11-O13-C14 -178° | 10.62
- 3: C9-C10-C11-O12 -67°; C10-C11-O13-C14 -179° | 13.36
- 4: C9-C10-C11-O12 -92°; C10-C11-O13-C14 -176° | 13.51
- 5: C9-C10-C11-O12 -106°; C10-C11-O13-C14 -178° | 14.84

### C#C[C@H]1C[C@H]2CN[C@@H]2C[C@H]1C(=O)OC

- 1: C9-C10-C11-O12 85°; C10-C11-O13-C14 178°; C2 on C3 equatorial; C6 on C5 equatorial; N7 on C8 equatorial; C11 on C10 axial | 0.00
- 2: C9-C10-C11-O12 -88°; C10-C11-O13-C14 178°; C2 on C3 equatorial; C6 on C5 equatorial; N7 on C8 equatorial; C11 on C10 axial | 4.54
- 3: C9-C10-C11-O12 86°; C10-C11-O13-C14 178°; C2 on C3 equatorial; C6 on C5 equatorial; N7 on C8 equatorial; C11 on C10 axial | 13.02